**Computed electron affinities of radicals (gas phase, 298.15 K, machine-learned potential, ±0.02 eV)**

| radical | anion | electron affinity (eV) |
| --- | --- | --- |
| [O]B(O)c1n[nH]c2c1CCCC2 | [O-]B(O)c1n[nH]c2c1CCCC2 | 3.135 |
| OB(O)C1=N[N]C2=C1CCCC2 | OB(O)c1n[n-]c2c1CCCC2 | 3.038 |
| [C]#Cc1ccc2ccc(CN)cc2n1 | [C-]#Cc1ccc2ccc(CN)cc2n1 | 3.506 |
| C#Cc1ccc2ccc(C[NH])cc2n1 | C#Cc1ccc2ccc(C[NH-])cc2n1 | 1.385 |
| [CH2]C(=O)Oc1cccnc1-c1ccccc1 | [CH2-]C(=O)Oc1cccnc1-c1ccccc1 | 2.432 |
| [CH2]C(=O)CNC(=O)CC#N | [CH2-]C(=O)CNC(=O)CC#N | 2.601 |
| CC(=O)[CH]NC(=O)CC#N | CC(=O)[CH-]NC(=O)CC#N | 2.186 |
| CC(=O)C[N]C(=O)CC#N | CC(=O)C[N-]C(=O)CC#N | 3.710 |
| CC(=O)CNC(=O)[CH]C#N | CC(=O)CNC(=O)[CH-]C#N | 2.716 |
| CC(=N[O])C1CO1 | CC(=N[O-])C1CO1 | 1.745 |
| [O]C(=O)COC(=O)C[N+](=O)[O-] | O=C([O-])COC(=O)C[N+](=O)[O-] | 4.306 |
| O=C(O)[CH]OC(=O)C[N+](=O)[O-] | O=C(O)[CH-]OC(=O)C[N+](=O)[O-] | 2.632 |